Computed conformers (gas phase, atoms numbered as in the SMILES, hydrogens last, ±0.4 kJ/mol)

C[Si](C)(C)c1c[nH]c(N)c1N:

| conformer | shape | relative energy (kJ/mol) |
| --- | --- | --- |
| 1 | C1-Si2-C5-C6 120°; N7-C8-N9-H23 70°; C8-C10-N11-H25 -120° | 0.0 |
| 2 | C1-Si2-C5-C6 127°; N7-C8-N9-H23 117°; C8-C10-N11-H25 -132° | 1.3 |

N#C/C=C/OCC=O:

| conformer | shape | relative energy (kJ/mol) |
| --- | --- | --- |
| 1 | C3-C4-O5-C6 0°; C4-O5-C6-C7 179°; O5-C6-C7-O8 179° | 0.0 |
| 2 | C3-C4-O5-C6 1°; C4-O5-C6-C7 71°; O5-C6-C7-O8 -163° | 0.9 |
| 3 | C3-C4-O5-C6 -1°; C4-O5-C6-C7 78°; O5-C6-C7-O8 -2° | 4.5 |
| 4 | C3-C4-O5-C6 -179°; C4-O5-C6-C7 69°; O5-C6-C7-O8 -8° | 6.2 |